**Reaction enthalpies from bond strengths, calculated (isolated molecules, 298.15 K, bond dissociation enthalpies in kJ/mol, machine-learned potential, ±2 kJ/mol)**

N#CN1CC(C(=O)O)CC1=O + N (ammonia) -> N#CN1CC(C(N)=O)CC1=O + O (water): ΔH -7 kJ/mol
  broken: C-O in N#CN1CC(C(=O)O)CC1=O 462, N-H in N (ammonia) 449
  formed: C-N in N#CN1CC(C(N)=O)CC1=O 422, O-H in O (water) 496